# Geometry and vibrations (computed, gas phase, Å, at the energy minimum)

## C[S@](=O)[C@](N)(O)CF, C3H8FNO2S

Frequencies (harmonic, cm-1): 59, 124, 194, 220, 228, 271, 299, 307, 331, 380, 426, 506, 577, 599, 606, 716, 874, 899, 962, 972, 1024, 1069, 1104, 1168, 1198, 1248, 1296, 1340, 1407, 1454, 1464, 1465, 1501, 1667, 3057, 3062, 3129, 3165, 3174, 3485, 3571, 3660
Zero-point energy: 325 kJ/mol
Entropy at 298.15 K (vibrations below 60 cm^-1 counted as 60): 392.5 J/(mol K)
Rotational constants (GHz): 2.290, 1.623, 1.219

16
C[S@](=O)[C@](N)(O)CF C3H8FNO2S
H -0.992 -1.656 2.384
H 0.511 -0.692 2.279
F 2.106 0.084 0.638
O 0.318 -0.845 -1.223
H 1.116 1.836 0.545
N -0.623 1.352 -1.361
O -2.192 -0.792 -0.025
H -1.567 1.045 -1.569
H 0.159 -1.935 1.038
C -0.267 -1.199 1.715
H -0.544 -1.275 -1.344
H -0.136 1.457 -2.242
C 0.049 0.355 -0.570
H 1.918 1.294 -0.949
C 1.340 0.974 -0.082
S -1.196 -0.003 0.766

## C[S@](=O)C[C@](N)(O)CC#N, C5H10N2O2S

Frequencies (harmonic, cm-1): 24, 74, 94, 149, 181, 221, 262, 271, 286, 343, 352, 368, 395, 413, 444, 526, 608, 648, 709, 743, 816, 878, 902, 912, 953, 961, 986, 1032, 1051, 1105, 1177, 1222, 1256, 1282, 1313, 1339, 1361, 1435, 1454, 1467, 1474, 1488, 1683, 2303, 3045, 3058, 3072, 3130, 3132, 3152, 3162, 3490, 3567, 3627
Zero-point energy: 415 kJ/mol
Entropy at 298.15 K (vibrations below 60 cm^-1 counted as 60): 438.4 J/(mol K)
Rotational constants (GHz): 1.800, 0.773, 0.649

20
C[S@](=O)C[C@](N)(O)CC#N C5H10N2O2S
H 0.992 -1.690 0.126
H 0.670 -0.325 2.273
H 3.124 2.015 -1.321
C -2.044 -0.793 0.466
H -0.575 1.459 0.057
H 1.859 1.091 -2.181
O 0.035 -1.837 0.206
H -2.354 -1.703 0.981
N -0.323 -0.359 2.070
H -2.564 0.053 0.910
C -2.414 -0.899 -0.942
H -0.122 0.299 -1.231
N -2.702 -0.938 -2.061
H 1.460 2.653 -1.385
H -0.687 -1.136 2.609
S 1.718 0.881 0.180
C -0.023 0.548 -0.175
O 2.411 -0.441 0.095
C -0.533 -0.632 0.664
C 2.070 1.752 -1.343

## C[S@](=O)C[C@@](N)(O)CCl, C4H10ClNO2S

Frequencies (harmonic, cm-1): 82, 89, 119, 189, 202, 232, 257, 306, 343, 368, 374, 394, 434, 519, 569, 629, 696, 730, 788, 836, 867, 895, 950, 962, 981, 1022, 1056, 1097, 1132, 1191, 1228, 1291, 1308, 1329, 1344, 1446, 1463, 1476, 1482, 1488, 1669, 3048, 3075, 3097, 3142, 3152, 3166, 3172, 3481, 3569, 3684
Zero-point energy: 397 kJ/mol
Entropy at 298.15 K (vibrations below 60 cm^-1 counted as 60): 419.9 J/(mol K)
Rotational constants (GHz): 1.994, 0.736, 0.633

19
C[S@](=O)C[C@@](N)(O)CCl C4H10ClNO2S
C 0.249 0.923 -0.066
Cl 2.412 0.891 1.655
S -1.724 -1.058 0.056
C -0.664 -2.500 -0.076
H 0.655 2.429 1.407
H -1.265 1.354 -1.166
H -1.152 0.693 1.540
H -0.539 -2.915 0.924
O -0.616 1.872 -0.669
C -0.553 0.044 0.903
H 0.310 -0.257 -1.687
H 0.104 -0.568 1.518
C 1.214 1.807 0.716
H 1.752 2.442 0.018
O -1.888 -0.514 -1.332
N 0.973 0.106 -1.011
H 1.629 0.686 -1.519
H -1.194 -3.210 -0.707
H 0.295 -2.223 -0.504